## Enthalpies of isomers, computed (isolated molecules, 298.15 K)

### C10H11NO2 (±1 kJ/mol)

| isomer | relative enthalpy (kJ/mol) |
| --- | --- |
| CCOC(=O)/C=C\c1ccncc1 | 20.8 |
| CCOC(=O)/C=C/c1ccncc1 | 0.0 |

### C6H10N2O2 (±1.9 kJ/mol)

| isomer | relative enthalpy (kJ/mol) |
| --- | --- |
| CN(C)/C=C/C=C/[N+](=O)[O-] | 403.2 |
| CC(=O)N[N@]1C[C@H]1[C@@H]1CO1 | 319.3 |
| N#CCCCCC[N+](=O)[O-] | 295.8 |
| CC#CNC(=O)NCOC | 186.7 |
| N#C[C@](N)(CO)C[C@H]1CO1 | 185.6 |
| CCO[C@H](C)c1ncno1 | 176.3 |
| CO[C@H]1N[C@@](C)(C#N)CO1 | 125.1 |
| CO/C(CCC#N)=N/CO | 120.8 |
| CN(C)CC(=O)OCC#N | 118.3 |
| CC(=O)N[C@H]1N[C@@H]1C(C)=O | 77.7 |
| C=CCNC(=O)NCC=O | 67.9 |
| CC(C)(C)N(C#N)C(=O)O | 0.0 |

### C7H15NO2 (±0.8 kJ/mol)

| isomer | relative enthalpy (kJ/mol) |
| --- | --- |
| CO[C@H]1CC[C@@H](N(C)C)O1 | 0.7 |
| CO[C@H]1CC[C@H](N(C)C)O1 | 0.0 |

### C11H12F3N3O2S (±4 kJ/mol)

| isomer | relative enthalpy (kJ/mol) |
| --- | --- |
| FC(F)(F)OC#Cc1n[nH]c(CCC[C@H]2CCOS2)n1 | 158.3 |
| O=C(C[C@H]1CCNCS1)c1nnccc1OC(F)(F)F | 0.0 |

### C12H12O (±1 kJ/mol)

| isomer | relative enthalpy (kJ/mol) |
| --- | --- |
| C#C[C@H]1CO[C@@H](c2ccccc2)C1 | 0.6 |
| C#C[C@H]1CO[C@H](c2ccccc2)C1 | 0.0 |

### C8H11ClF3NS (±1 kJ/mol)

| isomer | relative enthalpy (kJ/mol) |
| --- | --- |
| FC(F)(F)[C@]12CCSC[C@]1(Cl)CCN2 | 18.1 |
| FC(F)(F)[C@]12CCSC[C@@]1(Cl)CCN2 | 0.0 |

### C10H11F3N2O4S (±1.3 kJ/mol)

| isomer | relative enthalpy (kJ/mol) |
| --- | --- |
| COC(=O)[C@H]1CSc2nc(O)[nH]c2C[C@H]1OC(F)(F)F | 5.9 |
| COC(=O)[C@H]1CSc2nc(O)[nH]c2C[C@@H]1OC(F)(F)F | 0.0 |

### C6H9BrO (±1.5 kJ/mol)

| isomer | relative enthalpy (kJ/mol) |
| --- | --- |
| C#C[C@H](Br)CCOC | 152.1 |
| Br/C=C/OCC1CC1 | 121.0 |
| Br[C@H]1O[C@@H]1C1CCC1 | 116.8 |
| OCC[C@H]1C=C(Br)C1 | 86.0 |
| OCCC1=C[C@H](Br)C1 | 73.2 |
| COC1=CCC[C@H]1Br | 0.0 |